Bond dissociation enthalpies of C=CC(CC(=O)O)OC#N (calculated, gas phase, 298.15 K, ±0.5 kcal/mol)

bond,radicals formed,bond dissociation enthalpy (kcal/mol)
C-O,C=C[CH]CC(=O)O + N#C[O],52.8
C-C,C=C[CH]OC#N + [CH2]C(=O)O,73.1
C-H,C=C[C](CC(=O)O)OC#N + hydrogen atom ([H]),86.9
C-C,[CH2]C(C=C)OC#N + O=[C]O,93.0
C-H,C=CC([CH]C(=O)O)OC#N + hydrogen atom ([H]),96.8
C-C,vinyl radical ([CH]=C) + N#CO[CH]CC(=O)O,102.8
C-H,C=[C]C(CC(=O)O)OC#N + hydrogen atom ([H]),110.3
C-O,C=CC([O])CC(=O)O + [C]#N,110.4
C-O,C=CC(C[C]=O)OC#N + hydroxyl radical ([OH]),110.4
O-H,C=CC(CC([O])=O)OC#N + hydrogen atom ([H]),111.3
C-H,[CH]=CC(CC(=O)O)OC#N + hydrogen atom ([H]),112.5